# Bonds broken and formed, calculated (isolated molecules, 298.15 K, bond dissociation enthalpies in kJ/mol, ±2 kJ/mol)

CC(=O)NC1C2C(C)C12 + hydrogen bromide, Br -> CC1C2C(Br)C12 + acetamide, CC(N)=O; broken C-N in CC(=O)NC1C2C(C)C12 397, Br-H in hydrogen bromide, Br 365; formed C-Br in CC1C2C(Br)C12 304, N-H in acetamide, CC(N)=O 467; ΔH 762 - 771 = -9 kJ/mol